Conformers of CO/C(C[C@@H]1CO1)=N/CC1CCC1 (computed, gas phase, atoms numbered as in the SMILES, hydrogens last, ±0.1 kcal/mol)

| conformer | shape | relative energy (kcal/mol) |
| --- | --- | --- |
| 1 | C1-O2-C3-C4 -176°; O2-C3-C4-C5 94°; C3-C4-C5-C6 -89°; C3-N8-C9-C10 125°; N8-C9-C10-C11 -55° | 0.00 |
| 2 | C1-O2-C3-C4 -178°; O2-C3-C4-C5 82°; C3-C4-C5-C6 150°; C3-N8-C9-C10 -98°; N8-C9-C10-C11 -167° | 0.31 |
| 3 | C1-O2-C3-C4 -178°; O2-C3-C4-C5 85°; C3-C4-C5-C6 -93°; C3-N8-C9-C10 174°; N8-C9-C10-C11 -53° | 0.41 |
| 4 | C1-O2-C3-C4 -177°; O2-C3-C4-C5 87°; C3-C4-C5-C6 -91°; C3-N8-C9-C10 158°; N8-C9-C10-C11 172° | 0.72 |
| 5 | C1-O2-C3-C4 -178°; O2-C3-C4-C5 85°; C3-C4-C5-C6 -92°; C3-N8-C9-C10 175°; N8-C9-C10-C11 68° | 0.74 |